**Reaction enthalpies from bond strengths, computed (isolated molecules, 298.15 K, bond dissociation enthalpies in kJ/mol, machine-learned potential, ±2 kJ/mol)**

O=C(F)C1CCCNC1 + ClCl (chlorine) -> ClC1CCCNC1 + O=C(F)Cl: ΔH -74.3 kJ/mol
  broken: C-C in O=C(F)C1CCCNC1 404.4, Cl-Cl in ClCl (chlorine) 242.0
  formed: C-Cl in ClC1CCCNC1 365.1, C-Cl in O=C(F)Cl 355.6